## Computed tautomers (gas phase, 298.15 K, ±3 kJ/mol)

{"tautomer_a": "COCCC(=O)OC(C)CCCO", "tautomer_b": "COCC=C(O)OC(C)CCCO", "delta_h_a_to_b_kj_per_mol": 105.8, "delta_g_a_to_b_kj_per_mol": 107.3}
{"tautomer_a": "COCCC(=O)OC(C)CCCl", "tautomer_b": "COCC=C(O)OC(C)CCCl", "delta_h_a_to_b_kj_per_mol": 104.4, "delta_g_a_to_b_kj_per_mol": 106.2}
{"tautomer_a": "COCCC(C)OC(=O)CNC(C)=O", "tautomer_b": "COCCC(C)OC(O)=CNC(C)=O", "delta_h_a_to_b_kj_per_mol": 93.7, "delta_g_a_to_b_kj_per_mol": 98.9}
{"tautomer_a": "COCCC(C)OC(=O)CNC(C)=O", "tautomer_b": "COCCC(C)OC(O)=CN=C(C)O", "delta_h_a_to_b_kj_per_mol": 140.3, "delta_g_a_to_b_kj_per_mol": 143.0}
{"tautomer_a": "COCCC(C)OC(=O)CNC(C)=O", "tautomer_b": "C=C(O)NCC(=O)OC(C)CCOC", "delta_h_a_to_b_kj_per_mol": 106.8, "delta_g_a_to_b_kj_per_mol": 115.0}
{"tautomer_a": "COCCC(C)OC(=O)CNC(C)=O", "tautomer_b": "COCCC(C)OC(=O)CN=C(C)O", "delta_h_a_to_b_kj_per_mol": 50.2, "delta_g_a_to_b_kj_per_mol": 57.5}